## Computed enthalpies of homolysis (isolated molecules, 298.15 K, ±0.02 eV)

### NNC#CC1CCCN1

bond: radicals formed | enthalpy of homolysis (eV)
N-N: amino radical, [NH2] + [NH]C#CC1CCCN1 | 2.040
N-H: N[N]C#CC1CCCN1 + hydrogen atom, [H] | 3.176
C-H: NNC#C[C]1CCCN1 + hydrogen atom, [H] | 3.345
N-H: [NH]NC#CC1CCCN1 + hydrogen atom, [H] | 3.557
C-H: NNC#CC1CC[CH]N1 + hydrogen atom, [H] | 3.942
N-H: NNC#CC1CCC[N]1 + hydrogen atom, [H] | 4.038
C-C: [C]#CNN + [CH]1CCCN1 | 4.214
C-H: NNC#CC1C[CH]CN1 + hydrogen atom, [H] | 4.215
C-N: [NH]N + [C]#CC1CCCN1 | 4.217
C-H: NNC#CC1[CH]CCN1 + hydrogen atom, [H] | 4.253

### N=CCc1ccccc1

C-C: [CH]=N + benzyl radical, [CH2]c1ccccc1 | 3.340
C-H: N=C[CH]c1ccccc1 + hydrogen atom, [H] | 3.689
N-H: [N]=CCc1ccccc1 + hydrogen atom, [H] | 3.903
C-C: [CH2]C=N + phenyl radical, [c]1ccccc1 | 4.004
C-H: N=[C]Cc1ccccc1 + hydrogen atom, [H] | 4.188
C-H: N=CCc1c[c]ccc1 + hydrogen atom, [H] | 4.886
C-H: N=CCc1[c]cccc1 + hydrogen atom, [H] | 4.886
C-H: N=CCc1cc[c]cc1 + hydrogen atom, [H] | 4.899

### C=COCC(=C)CC#N

C-O: C=C[O] + [CH2]C(=C)CC#N | 2.284
C-H: C=COCC(=C)[CH]C#N + hydrogen atom, [H] | 3.619
C-H: C=CO[CH]C(=C)CC#N + hydrogen atom, [H] | 3.685
C-C: C=[C]COC=C + [CH2]C#N | 4.070
C-C: [CH2]OC=C + C=[C]CC#N | 4.309
C-O: vinyl radical, [CH]=C + C=C(C[O])CC#N | 4.393
C-C: [CH2]C(=C)COC=C + [C]#N | 4.679
C-H: C=[C]OCC(=C)CC#N + hydrogen atom, [H] | 4.786
C-H: [CH]=COCC(=C)CC#N + hydrogen atom, [H] | 4.892
C-H: [CH]=C(CC#N)COC=C + hydrogen atom, [H] | 4.897

### N#CCC1CNC1=O

C-C: [CH2]C#N + O=C1[CH]CN1 | 3.622
C-H: N#C[CH]C1CNC1=O + hydrogen atom, [H] | 4.013
C-H: N#CCC1[CH]NC1=O + hydrogen atom, [H] | 4.267
C-H: N#CC[C]1CNC1=O + hydrogen atom, [H] | 4.324
N-H: N#CCC1C[N]C1=O + hydrogen atom, [H] | 4.746
C-C: [C]#N + [CH2]C1CNC1=O | 5.180